Conformers (computed, gas phase, atoms numbered as in the SMILES, hydrogens last, machine-learned potential, ±0.1 kcal/mol)

**CC(=O)NCC(=O)/C=C(\O)CN**

conformer: shape, energy above the lowest (kcal/mol)
- 1: C1-C2-N4-C5 179°; C2-N4-C5-C6 180°; N4-C5-C6-O7 0°; C5-C6-C8-C9 -179°; C8-C9-O10-H20 0°; hydrogen bond O10-H···O7 1.68 Å, 0.00
- 2: C1-C2-N4-C5 -178°; C2-N4-C5-C6 179°; N4-C5-C6-O7 -1°; C5-C6-C8-C9 -180°; C8-C9-O10-H20 0°; hydrogen bond O10-H···O7 1.68 Å, 0.09
- 3: C1-C2-N4-C5 -179°; C2-N4-C5-C6 178°; N4-C5-C6-O7 0°; C5-C6-C8-C9 -180°; C8-C9-O10-H20 0°; hydrogen bond O10-H···O7 1.68 Å, 0.32
- 4: C1-C2-N4-C5 -180°; C2-N4-C5-C6 -96°; N4-C5-C6-O7 -123°; C5-C6-C8-C9 -180°; C8-C9-O10-H20 -1°; hydrogen bond O10-H···O7 1.67 Å, 1.90
- 5: C1-C2-N4-C5 176°; C2-N4-C5-C6 -95°; N4-C5-C6-O7 -150°; C5-C6-C8-C9 179°; C8-C9-O10-H20 -1°; hydrogen bond O10-H···O7 1.66 Å, 2.01

**CC(=O)NCC(=O)/C=C(/O)P(C)C**

- 1: C1-C2-N4-C5 179°; C2-N4-C5-C6 -180°; N4-C5-C6-O7 2°; C5-C6-C8-C9 -171°; C8-C9-O10-H21 177°, 0.00
- 2: C1-C2-N4-C5 -179°; C2-N4-C5-C6 176°; N4-C5-C6-O7 0°; C5-C6-C8-C9 -170°; C8-C9-O10-H21 177°, 0.00
- 3: C1-C2-N4-C5 -164°; C2-N4-C5-C6 80°; N4-C5-C6-O7 5°; C5-C6-C8-C9 177°; C8-C9-O10-H21 179°, 3.49
- 4: C1-C2-N4-C5 -177°; C2-N4-C5-C6 61°; N4-C5-C6-O7 -152°; C5-C6-C8-C9 -156°; C8-C9-O10-H21 -169°, 4.54
- 5: C1-C2-N4-C5 177°; C2-N4-C5-C6 -170°; N4-C5-C6-O7 -2°; C5-C6-C8-C9 3°; C8-C9-O10-H21 -176°, 4.63

**CC(=O)NCC(=O)/C=C(/O)S(C)(=O)=O**

- 1: C1-C2-N4-C5 176°; C2-N4-C5-C6 -177°; N4-C5-C6-O7 -1°; C5-C6-C8-C9 -161°; C8-C9-O10-H22 -174°; hydrogen bond O10-H···O14 1.87 Å, 0.00
- 2: C1-C2-N4-C5 177°; C2-N4-C5-C6 -172°; N4-C5-C6-O7 0°; C5-C6-C8-C9 165°; C8-C9-O10-H22 176°; hydrogen bond O10-H···O13 1.86 Å, 0.00
- 3: C1-C2-N4-C5 -171°; C2-N4-C5-C6 91°; N4-C5-C6-O7 138°; C5-C6-C8-C9 115°; C8-C9-O10-H22 165°; hydrogen bond O10-H···O14 2.01 Å, 0.26
- 4: C1-C2-N4-C5 -174°; C2-N4-C5-C6 94°; N4-C5-C6-O7 136°; C5-C6-C8-C9 115°; C8-C9-O10-H22 164°; hydrogen bond O10-H···O13 2.01 Å, 0.32

**CC(=O)NCC(=O)/C=C(\O)S(C)(=O)=O**

- 1: C1-C2-N4-C5 178°; C2-N4-C5-C6 -177°; N4-C5-C6-O7 1°; C5-C6-C8-C9 -178°; C8-C9-O10-H22 1°; hydrogen bond O10-H···O7 1.70 Å, 0.00
- 2: C1-C2-N4-C5 -176°; C2-N4-C5-C6 166°; N4-C5-C6-O7 0°; C5-C6-C8-C9 -180°; C8-C9-O10-H22 1°; hydrogen bond O10-H···O7 1.70 Å, 0.01
- 3: C1-C2-N4-C5 -169°; C2-N4-C5-C6 69°; N4-C5-C6-O7 16°; C5-C6-C8-C9 -178°; C8-C9-O10-H22 0°; hydrogen bond O10-H···O7 1.69 Å, 0.56
- 4: C1-C2-N4-C5 178°; C2-N4-C5-C6 -177°; N4-C5-C6-O7 1°; C5-C6-C8-C9 -180°; C8-C9-O10-H22 0°; hydrogen bond O10-H···O7 1.66 Å, 1.86

**CC(=O)NCC(=O)/C=C(/O)c1ccc(C)cc1**

- 1: C1-C2-N4-C5 179°; C2-N4-C5-C6 -179°; N4-C5-C6-O7 0°; C5-C6-C8-C9 178°; C8-C9-O10-H25 -171°, 0.00
- 2: C1-C2-N4-C5 178°; C2-N4-C5-C6 -174°; N4-C5-C6-O7 -1°; C5-C6-C8-C9 175°; C8-C9-O10-H25 -172°, 0.04
- 3: C1-C2-N4-C5 174°; C2-N4-C5-C6 -138°; N4-C5-C6-O7 -28°; C5-C6-C8-C9 -43°; C8-C9-O10-H25 167°, 0.95
- 4: C1-C2-N4-C5 166°; C2-N4-C5-C6 -96°; N4-C5-C6-O7 -19°; C5-C6-C8-C9 -28°; C8-C9-O10-H25 167°, 1.37

**CC(=O)NCC(=O)/C=C(\O)c1ccc(C)cc1**

- 1: C1-C2-N4-C5 180°; C2-N4-C5-C6 -180°; N4-C5-C6-O7 1°; C5-C6-C8-C9 -180°; C8-C9-O10-H25 0°; hydrogen bond O10-H···O7 1.65 Å, 0.00
- 2: C1-C2-N4-C5 -177°; C2-N4-C5-C6 176°; N4-C5-C6-O7 -1°; C5-C6-C8-C9 180°; C8-C9-O10-H25 0°; hydrogen bond O10-H···O7 1.65 Å, 0.06
- 3: C1-C2-N4-C5 178°; C2-N4-C5-C6 -176°; N4-C5-C6-O7 -1°; C5-C6-C8-C9 -180°; C8-C9-O10-H25 0°; hydrogen bond O10-H···O7 1.65 Å, 0.30
- 4: C1-C2-N4-C5 180°; C2-N4-C5-C6 -94°; N4-C5-C6-O7 -118°; C5-C6-C8-C9 -179°; C8-C9-O10-H25 -1°; hydrogen bond O10-H···O7 1.64 Å, 1.60